Bonds broken and formed (computed, isolated molecules, 298.15 K, bond dissociation enthalpies in kJ/mol, ±1.9 kJ/mol)

C=NCCC(=O)O + S → O=C(O)CCS + C=N; broken C-N in C=NCCC(=O)O 310.3, S-H in S 380.5; formed C-S in O=C(O)CCS 315.1, N-H in C=N 367.5; ΔH 690.8 - 682.6 = 8.2 kJ/mol